Relaxed molecules: calculated positions (Å); atoms in no particular order

atom x y z
C1 -0.038 2.276 -0.589
C2 0.302 0.894 -0.059
Br3 0.831 1.058 1.797
H4 1.173 0.535 -0.610
C5 0.255 -2.308 0.951
H6 1.100 -1.709 1.278
F7 0.969 3.130 -0.443
F8 -1.111 2.795 0.011
H9 -0.571 -2.245 1.658
H10 0.557 -3.344 0.820
H11 -1.425 0.224 -1.128
O12 0.939 -1.568 -1.483
C13 -0.854 -0.071 -0.247
H14 -1.525 -0.108 0.608
S15 -0.288 -1.754 -0.667
F16 -0.312 2.193 -1.897

Bonds of each atom but hydrogen, with their lengths:
C1: C2 1.519, F7 1.328, F8 1.334, F16 1.339
C2: C1 1.519, Br3 1.937, H4 1.091, C13 1.518
Br3: C2 1.937
C5: H6 1.086, H9 1.089, H10 1.087, S15 1.794
F7: C1 1.328
F8: C1 1.334
O12: S15 1.485
C13: C2 1.518, H11 1.091, H14 1.087, S15 1.825
S15: C5 1.794, O12 1.485, C13 1.825
F16: C1 1.339

Double bond: O12=S15

C2 [C@H]: H4, Br3, C1 anticlockwise seen from C13

SMILES: C[S@](=O)C[C@H](Br)C(F)(F)F

Atoms in the order of the SMILES: C5, S15, O12, C13, C2, Br3, C1, F16, F7, F8

atom x y z
O1 -2.817 2.638 0.441
N2 -2.555 1.806 -0.411
H3 0.495 -1.181 -2.305
H4 1.268 -3.224 0.602
H5 -0.050 -2.724 1.658
O6 -3.358 1.299 -1.178
C7 1.899 -0.116 1.307
H8 1.539 -0.113 2.337
C9 0.341 -2.651 0.641
H10 -0.218 3.130 -0.596
H11 -1.236 0.246 1.338
H12 2.121 0.910 1.018
H13 -1.808 -0.653 -0.060
H14 2.829 -0.687 1.285
H15 -0.983 1.120 -1.577
C16 -1.022 0.020 0.289
H17 2.152 -1.357 -1.736
H18 -0.301 2.491 0.907
H19 -0.375 -3.128 -0.028
C20 -1.094 1.305 -0.512
Si21 0.642 -0.873 0.157
C22 1.235 -0.779 -1.611
N23 -0.156 2.269 -0.069
H24 1.451 0.251 -1.898

Bonds of each atom but hydrogen, with their lengths:
O1: N2 1.219
N2: O1 1.219, O6 1.221, C20 1.548
O6: N2 1.221
C7: H8 1.091, H12 1.089, H14 1.092, Si21 1.864
C9: H4 1.090, H5 1.092, H19 1.090, Si21 1.867
C16: H11 1.094, H13 1.092, C20 1.516, Si21 1.893
C20: N2 1.548, H15 1.087, C16 1.516, N23 1.416
Si21: C7 1.864, C9 1.867, C16 1.893, C22 1.867
C22: H3 1.091, H17 1.091, Si21 1.867, H24 1.091
N23: H10 1.011, H18 1.011, C20 1.416

Double bond: N2=O6

C20 [C@H]: H15, N23, N2 anticlockwise seen from C16

SMILES: C[Si](C)(C)C[C@H](N)[N+](=O)[O-]

Atoms in the order of the SMILES: C7, Si21, C22, C9, C16, C20, N23, N2, O6, O1

atom x y z
H1 1.964 1.837 1.615
H2 -1.503 1.171 0.359
C3 0.359 0.168 -1.219
H4 0.229 -1.348 2.566
H5 0.464 2.366 2.387
O6 0.451 1.323 -1.591
C7 -0.242 -0.883 -2.073
H8 -0.023 -2.426 -0.638
H9 1.722 -0.429 2.739
C10 -0.690 -0.436 -3.428
C11 0.881 1.884 1.503
H12 -0.847 -2.895 -2.224
H13 -1.664 1.005 2.106
H14 -1.163 -1.256 -3.964
H15 -1.392 0.393 -3.349
C16 0.908 -0.198 0.165
H17 -1.668 -0.435 1.088
C18 0.644 -0.341 2.623
H19 0.234 0.149 3.506
C20 -0.382 -2.132 -1.614
C21 -1.227 0.555 1.215
C22 0.291 0.472 1.384
H23 0.649 2.486 0.629
O24 1.847 -0.961 0.222
H25 0.158 -0.073 -4.008

Bonds of each atom but hydrogen, with their lengths:
C3: O6 1.217, C7 1.482, C16 1.533
O6: C3 1.217
C7: C3 1.482, C10 1.496, C20 1.338
C10: C7 1.496, H14 1.088, H15 1.089, H25 1.090
C11: H1 1.090, H5 1.090, C22 1.535, H23 1.086
C16: C3 1.533, C22 1.522, O24 1.211
C18: H4 1.091, H9 1.088, H19 1.090, C22 1.523
C20: C7 1.338, H8 1.081, H12 1.082
C21: H2 1.090, H13 1.090, H17 1.091, C22 1.530
C22: C11 1.535, C16 1.522, C18 1.523, C21 1.530
O24: C16 1.211

Double bonds: C3=O6, C7=C20, C16=O24

SMILES: C=C(C)C(=O)C(=O)C(C)(C)C

Atoms in the order of the SMILES: C20, C7, C10, C3, O6, C16, O24, C22, C18, C11, C21

atom x y z
O1 -0.069 -2.551 -1.905
C2 -0.472 1.368 1.422
H3 0.225 -1.716 1.036
C4 -0.475 -2.558 -0.770
H5 -1.365 -1.167 0.538
C6 0.605 0.938 0.471
C7 1.801 1.530 0.429
H8 1.177 -0.473 -1.017
H9 -1.398 1.596 0.892
C10 -0.362 -1.391 0.172
H11 -0.164 2.249 1.981
H12 -0.960 -3.459 -0.354
H13 -0.188 1.070 -2.272
H14 2.566 1.203 -0.262
C15 -0.668 0.402 -1.538
H16 -0.701 0.575 2.137
C17 0.266 -0.179 -0.494
H18 2.041 2.350 1.092
O19 -1.861 0.215 -1.555

Bonds of each atom but hydrogen, with their lengths:
O1: C4 1.205
C2: C6 1.500, H9 1.091, H11 1.088, H16 1.092
C4: O1 1.205, C10 1.504, H12 1.105
C6: C2 1.500, C7 1.335, C17 1.515
C7: C6 1.335, H14 1.081, H18 1.081
C10: H3 1.094, C4 1.504, H5 1.091, C17 1.519
C15: H13 1.102, C17 1.517, O19 1.208
C17: C6 1.515, H8 1.091, C10 1.519, C15 1.517
O19: C15 1.208

Double bonds: O1=C4, C6=C7, C15=O19

C17 [C@H]: H8, C15, C10 anticlockwise seen from C6

SMILES: C=C(C)[C@H](C=O)CC=O

Atoms in the order of the SMILES: C7, C6, C2, C17, C15, O19, C10, C4, O1

atom x y z
H1 1.602 -2.101 -2.920
C2 -0.375 -0.278 0.251
H3 0.318 3.544 4.608
H4 1.572 0.400 -2.305
S5 -1.762 1.820 2.231
C6 -0.536 -2.615 -0.269
C7 0.645 1.981 3.072
H8 -2.209 3.541 3.896
H9 -1.166 -0.961 -2.327
C10 0.353 0.302 1.214
H11 -1.421 -0.010 0.126
C12 -1.420 2.935 3.486
C13 -0.118 1.306 2.151
C14 0.522 -2.046 -3.071
O15 -1.455 -3.130 -0.856
C16 0.148 -1.326 -0.690
C17 -0.086 -0.982 -2.164
H18 1.704 1.808 3.188
H19 1.219 -1.451 -0.503
H20 0.348 -1.797 -4.117
H21 -0.164 -3.044 0.680
C22 -0.101 2.916 3.838
H23 1.400 0.033 1.320
C24 0.497 0.386 -2.497
H25 0.043 1.179 -1.905
H26 0.344 0.617 -3.551
H27 0.094 -3.029 -2.883

Bonds of each atom but hydrogen, with their lengths:
C2: C10 1.339, H11 1.087, C16 1.502
S5: C12 1.713, C13 1.724
C6: O15 1.206, C16 1.519, H21 1.106
C7: C13 1.373, H18 1.079, C22 1.420
C10: C2 1.339, C13 1.452, H23 1.086
C12: S5 1.713, H8 1.076, C22 1.365
C13: S5 1.724, C7 1.373, C10 1.452
C14: H1 1.092, C17 1.525, H20 1.089, H27 1.088
O15: C6 1.206
C16: C2 1.502, C6 1.519, C17 1.532, H19 1.094
C17: H9 1.092, C14 1.525, C16 1.532, C24 1.524
C22: H3 1.078, C7 1.420, C12 1.365
C24: H4 1.092, C17 1.524, H25 1.089, H26 1.090

Double bonds: C2=C10, C6=O15
Aromatic bonds: S5:C12, S5:C13, C7:C13, C7:C22, C12:C22

C16 [C@H]: H19, C6, C2 anticlockwise seen from C17
C2=C10 E: C16 and C13 on opposite sides

SMILES: CC(C)[C@H](C=O)/C=C/c1cccs1

Atoms in the order of the SMILES: C24, C17, C14, C16, C6, O15, C2, C10, C13, C7, C22, C12, S5

atom x y z
H1 -3.362 -3.971 -0.468
H2 -0.313 4.780 1.614
C3 0.611 -0.859 -0.578
H4 -1.365 -1.275 -3.326
O5 2.527 -1.708 1.615
H6 0.809 -0.312 -2.648
H7 0.481 1.294 1.635
H8 -2.046 -2.522 0.712
C9 -3.864 -3.104 -0.900
O10 0.682 3.195 0.853
H11 -1.365 3.512 0.945
H12 0.106 -1.586 1.374
H13 -4.734 -3.429 -1.459
C14 1.846 1.343 -0.041
O15 3.193 0.423 1.661
H16 2.991 2.455 1.459
C17 1.903 -0.184 -0.205
H18 3.987 1.660 0.215
C19 -0.452 3.708 1.516
H20 -4.176 -2.431 -0.100
H21 1.922 1.864 -0.995
C22 -1.854 -1.948 -1.356
H23 2.652 -0.408 -0.972
H24 -0.560 3.265 2.512
C25 2.542 -0.626 1.107
C26 -1.439 -2.034 -0.032
O27 -3.028 -2.442 -1.830
C28 -1.033 -1.324 -2.299
C29 0.181 -0.792 -1.908
C30 0.585 1.802 0.666
C31 -0.210 -1.489 0.346
C32 3.081 1.584 0.817
H33 -0.297 1.554 0.068

Bonds of each atom but hydrogen, with their lengths:
C3: C17 1.505, C29 1.399, C31 1.387
O5: C25 1.195
C9: H1 1.091, H13 1.084, H20 1.091, O27 1.415
O10: C19 1.410, C30 1.409
C14: C17 1.537, H21 1.090, C30 1.517, C32 1.523
O15: C25 1.353, C32 1.440
C17: C3 1.505, C14 1.537, H23 1.095, C25 1.525
C19: H2 1.085, O10 1.410, H11 1.095, H24 1.095
C22: C26 1.390, O27 1.359, C28 1.397
C25: O5 1.195, O15 1.353, C17 1.525
C26: H8 1.077, C22 1.390, C31 1.397
O27: C9 1.415, C22 1.359
C28: H4 1.080, C22 1.397, C29 1.382
C29: C3 1.399, H6 1.083, C28 1.382
C30: H7 1.099, O10 1.409, C14 1.517, H33 1.094
C31: C3 1.387, H12 1.080, C26 1.397
C32: C14 1.523, O15 1.440, H16 1.086, H18 1.090

Double bond: O5=C25
Aromatic bonds: C3:C29, C3:C31, C22:C26, C22:C28, C26:C31, C28:C29

SMILES: COC[C@H]1COC(=O)[C@H]1c1ccc(OC)cc1

Atoms in the order of the SMILES: C19, O10, C30, C14, C32, O15, C25, O5, C17, C3, C31, C26, C22, O27, C9, C28, C29